Geometry and vibrations (computed, isolated molecules, Å, at the energy minimum)

C/N=C(\COC(F)(F)F)[C@@H]1CO1, C6H8F3NO2:

20
C/N=C(\COC(F)(F)F)[C@@H]1CO1 C6H8F3NO2
O 0.7765 0.3004 1.1111
H 1.9391 -0.5636 -1.5211
O 0.3428 -0.0033 -2.8101
C 1.4468 1.2605 1.7609
C -2.1527 -0.6563 1.2439
C 1.2264 -0.9629 -2.2328
H 0.6932 1.1961 -0.7670
H -3.2388 -0.7058 1.2192
F 2.0636 0.7122 2.7899
H 1.6030 -1.7104 -2.9174
H -1.8076 -1.3777 1.9834
H -0.6935 1.5162 0.2893
C -0.2004 -0.9669 -1.9002
F 2.3615 1.8588 0.9896
H -0.8438 -1.7139 -2.3449
N -1.6521 -1.0651 -0.0534
H -1.8426 0.3382 1.5683
C -0.6858 -0.4447 -0.5970
C 0.0236 0.7614 -0.0288
F 0.6409 2.2268 2.2172

Frequencies (harmonic, cm-1): 15, 30, 82, 99, 116, 144, 173, 224, 286, 346, 365, 435, 440, 452, 557, 583, 627, 665, 703, 819, 854, 901, 910, 954, 1028, 1074, 1080, 1105, 1121, 1159, 1164, 1176, 1193, 1249, 1263, 1267, 1301, 1326, 1415, 1437, 1443, 1487, 1510, 1529, 1548, 1724, 3034, 3081, 3109, 3114, 3127, 3141, 3180, 3213
Zero-point energy: 385 kJ/mol
Entropy at 298.15 K (vibrations below 60 cm^-1 counted as 60): 455.7 J/(mol K)
Rotational constants (GHz): 1.320, 0.609, 0.472

N#CCC(=O)[C@@H](O)CO, C5H7NO3:

16
N#CCC(=O)[C@@H](O)CO C5H7NO3
H -0.5206 -1.2598 1.0111
H 0.2335 2.2314 1.1558
C -0.9956 0.8142 0.7189
H 0.1268 0.5589 -1.9213
O -0.3363 2.0253 0.4095
H 1.6649 -0.1646 1.8971
O 2.1683 -0.3674 -0.0492
H -1.6592 0.5874 -0.1132
C 0.9757 -0.3924 -0.2345
C -0.7494 -1.3307 -1.7628
O 0.7315 -0.0322 2.1100
H 1.2053 -0.7876 -2.3171
C 0.4155 -0.4584 -1.6470
N -1.6724 -2.0243 -1.8156
C 0.0120 -0.3034 0.9354
H -1.6001 0.9036 1.6229

Frequencies (harmonic, cm-1): 62, 80, 108, 127, 200, 269, 341, 357, 384, 434, 464, 490, 523, 636, 700, 813, 907, 936, 971, 1016, 1084, 1137, 1182, 1214, 1238, 1271, 1308, 1359, 1383, 1422, 1445, 1455, 1514, 1783, 2301, 3006, 3056, 3060, 3123, 3139, 3728, 3817
Zero-point energy: 322 kJ/mol
Entropy at 298.15 K (vibrations below 60 cm^-1 counted as 60): 401.4 J/(mol K)
Rotational constants (GHz): 2.214, 1.249, 1.057

COC(=O)c1ncc(S(=O)(=O)[C@@H]2CC[C@@H]2O)[nH]1, C9H12N2O5S:

29
COC(=O)c1ncc(S(=O)(=O)[C@@H]2CC[C@@H]2O)[nH]1 C9H12N2O5S
H 0.9040 2.2697 -0.5304
H -0.3594 1.5568 -2.5198
S -0.6488 1.7713 1.1312
H -2.2457 0.5049 -0.7459
O 0.4729 -3.2435 -0.7570
C 0.9472 -1.7396 0.9861
C -0.1822 2.3177 -0.4863
O 1.8490 -3.8910 0.9049
C 0.2416 0.2892 1.3208
N 1.5717 -1.3476 2.0825
N 0.1266 -0.7877 0.4873
C 1.1417 -0.0737 2.2990
H 2.4151 -5.0206 -0.7427
O -2.0587 1.4755 1.0892
C 1.9793 -5.1570 0.2432
O -0.1444 2.6795 2.1119
H -2.8188 2.7223 -1.1450
C -0.9973 1.6490 -1.6438
H -2.1357 3.2788 -2.6904
C 1.0579 -3.0317 0.2789
C -0.8648 3.6598 -0.8517
O -1.5935 0.3915 -1.4502
H -1.2447 4.2419 -0.0167
H 1.4771 0.5214 3.1293
H -0.4334 -0.8331 -0.3590
C -1.9004 2.8918 -1.7034
H -0.1944 4.2785 -1.4417
H 1.0061 -5.6293 0.1435
H 2.6320 -5.7450 0.8763

Frequencies (harmonic, cm-1): 42, 46, 68, 85, 111, 121, 149, 153, 168, 192, 221, 237, 257, 278, 313, 343, 397, 436, 460, 475, 522, 572, 600, 631, 650, 668, 684, 734, 759, 797, 824, 827, 896, 900, 950, 964, 971, 1006, 1016, 1034, 1052, 1101, 1138, 1144, 1170, 1185, 1186, 1202, 1220, 1236, 1253, 1265, 1270, 1275, 1317, 1322, 1344, 1374, 1424, 1452, 1461, 1474, 1484, 1498, 1502, 1506, 1509, 1567, 1775, 3070, 3084, 3092, 3102, 3112, 3143, 3153, 3157, 3191, 3276, 3488, 3731
Zero-point energy: 585 kJ/mol
Entropy at 298.15 K (vibrations below 60 cm^-1 counted as 60): 534.0 J/(mol K)
Rotational constants (GHz): 0.933, 0.247, 0.210

COC(=O)c1ncc(S(=O)(=O)[C@@H]2CC[C@H]2O)[nH]1, C9H12N2O5S:

29
COC(=O)c1ncc(S(=O)(=O)[C@@H]2CC[C@H]2O)[nH]1 C9H12N2O5S
C -0.1452 3.7682 4.4128
O -1.4749 1.9832 3.0004
C 0.4640 1.0175 2.0961
C -0.9177 -0.2675 -2.4346
C -0.8710 -0.9980 -3.7997
C -0.2674 1.9852 2.9379
C -0.2081 -2.1873 -3.0974
C 0.2075 -1.2090 -1.9690
O 1.1640 -2.9547 -0.3471
N -0.2410 0.1170 1.3753
S 0.1688 -1.9245 -0.3616
H -0.9570 -2.8903 -2.7240
H 2.8731 -0.5253 0.7559
H -1.2418 -0.0056 1.3856
O -1.1974 -2.2109 -0.0230
H -1.8403 -0.4763 -1.8969
O 0.5361 2.8161 3.5826
H -0.1533 -0.5316 -4.4718
O 0.8015 -2.8242 -3.8201
H -0.7215 3.2529 5.1760
C 1.9098 -0.1656 1.0717
H -0.7062 0.7968 -2.4185
H 0.6372 4.3696 4.8587
C 0.6715 -0.6555 0.7165
H 1.2094 -0.8210 -2.1461
H 1.1495 -3.5420 -3.2844
N 1.7680 0.8802 1.9331
H -1.8069 -1.1779 -4.3196
H -0.8106 4.3806 3.8109

Frequencies (harmonic, cm-1): 23, 31, 41, 74, 89, 108, 117, 149, 155, 177, 202, 228, 253, 301, 324, 337, 347, 396, 408, 444, 460, 524, 553, 593, 627, 658, 675, 694, 771, 802, 808, 825, 888, 920, 946, 963, 967, 1011, 1016, 1035, 1076, 1108, 1126, 1146, 1176, 1185, 1191, 1204, 1220, 1221, 1258, 1266, 1267, 1276, 1298, 1321, 1345, 1378, 1428, 1436, 1449, 1473, 1489, 1498, 1506, 1509, 1512, 1566, 1773, 3046, 3070, 3084, 3087, 3108, 3148, 3154, 3159, 3191, 3268, 3622, 3822
Zero-point energy: 583 kJ/mol
Entropy at 298.15 K (vibrations below 60 cm^-1 counted as 60): 548.2 J/(mol K)
Rotational constants (GHz): 1.084, 0.196, 0.187

C[Si](C)(C)c1coc(C#N)n1, C7H10N2OSi:

21
C[Si](C)(C)c1coc(C#N)n1 C7H10N2OSi
C -0.3527 -2.0085 -1.1170
H -1.9655 0.7503 -1.9061
C 2.6234 1.2392 0.4491
H -0.1105 -1.7235 -2.1412
N 1.8581 0.2052 0.5535
C 0.6330 0.6168 -0.0004
H -1.1595 -2.7419 -1.1515
H -1.5832 -0.1851 2.2367
O 2.0558 2.3253 -0.1197
C -1.2862 -1.0436 1.6339
C 0.7878 1.9057 -0.3982
C -2.2311 0.4240 -0.8998
C 3.9833 1.3525 0.8622
H -0.4330 -1.5173 2.1201
H -2.4979 1.3049 -0.3141
H 0.5245 -2.4913 -0.6852
H -3.1231 -0.1990 -0.9808
H 0.1449 2.6269 -0.8674
Si -0.8434 -0.5301 -0.0991
H -2.1120 -1.7565 1.6302
N 5.0872 1.4458 1.1948

Frequencies (harmonic, cm-1): 31, 74, 77, 146, 151, 158, 166, 169, 191, 201, 201, 300, 302, 393, 463, 550, 612, 646, 647, 682, 709, 710, 723, 771, 778, 816, 867, 869, 871, 970, 984, 1125, 1184, 1225, 1291, 1291, 1298, 1323, 1456, 1461, 1462, 1468, 1471, 1479, 1552, 1564, 2300, 3028, 3031, 3031, 3112, 3113, 3115, 3116, 3120, 3121, 3292
Zero-point energy: 414 kJ/mol
Entropy at 298.15 K (vibrations below 60 cm^-1 counted as 60): 473.2 J/(mol K)
Rotational constants (GHz): 2.055, 0.507, 0.466

CS(=O)(=O)c1ncccc1-c1ccc(F)cc1, C12H10FNO2S:

27
CS(=O)(=O)c1ncccc1-c1ccc(F)cc1 C12H10FNO2S
C -0.8729 -2.7303 1.5487
C -1.3091 -0.4026 0.2445
C 0.0222 -0.8233 0.3688
H 2.5232 1.1693 -3.0285
C 2.2315 0.2524 0.7117
N -2.3629 -1.0687 0.7024
H -3.3885 1.5347 1.0693
C 3.3554 0.9246 0.2504
H 0.5053 -0.0147 -2.1927
H -3.0235 -2.7397 1.6992
C -2.1458 -2.2195 1.3410
C 0.2132 -2.0235 1.0558
S -1.7281 1.1477 -0.5586
H 4.1592 1.2090 0.9127
H 2.1487 0.0116 1.7630
H -0.7386 -3.6640 2.0742
O -1.7642 0.9182 -1.9752
H -3.6163 2.4204 -0.4678
C 3.4264 1.2394 -1.0941
O -0.8753 2.1678 -0.0248
C 2.4242 0.9066 -1.9862
C -3.3744 1.4616 -0.0131
F 4.5088 1.8903 -1.5478
H -4.0347 0.6786 -0.3656
C 1.1937 -0.0871 -0.1580
C 1.3027 0.2402 -1.5100
H 1.2198 -2.3990 1.1809

Frequencies (harmonic, cm-1): 36, 47, 65, 80, 120, 158, 208, 226, 239, 243, 296, 328, 350, 372, 405, 422, 436, 506, 513, 535, 557, 571, 578, 644, 665, 733, 758, 777, 799, 822, 830, 843, 857, 959, 969, 976, 978, 983, 1006, 1022, 1038, 1082, 1116, 1131, 1150, 1182, 1186, 1244, 1269, 1279, 1304, 1327, 1334, 1353, 1368, 1425, 1450, 1451, 1459, 1483, 1557, 1601, 1628, 1639, 1660, 3070, 3173, 3185, 3186, 3191, 3203, 3207, 3215, 3217, 3221
Zero-point energy: 523 kJ/mol
Entropy at 298.15 K (vibrations below 60 cm^-1 counted as 60): 504.6 J/(mol K)
Rotational constants (GHz): 0.732, 0.316, 0.245